# Enthalpies of homolysis (calculated, isolated molecules, 298.15 K, ±3 kJ/mol)

## C[Si](C)(C)c1cc(C(=O)C=Cn2cnnc2)c2[nH]nnc2c1S

bond	radicals formed	enthalpy of homolysis (kJ/mol)
S-H	C[Si](C)(C)c1cc(C(=O)C=Cn2cnnc2)c2[nH]nnc2c1[S] + hydrogen atom, [H]	358.2
C-S	C[Si](C)(C)c1[c]c2nn[nH]c2c(C(=O)C=Cn2cnnc2)c1 + sulfanyl radical, [SH]	381.8
C-Si	methyl radical, [CH3] + C[Si](C)c1cc(C(=O)C=Cn2cnnc2)c2[nH]nnc2c1S	384.5
C-H	[CH2][Si](C)(C)c1cc(C(=O)C=Cn2cnnc2)c2[nH]nnc2c1S + hydrogen atom, [H]	422.3
C-C	C[Si](C)(C)c1cc([C]=O)c2[nH]nnc2c1S + [CH]=Cn1cnnc1	422.9
C-N	[CH]=CC(=O)c1cc([Si](C)(C)C)c(S)c2nn[nH]c12 + C1=NN=C[N]1	430.8
N-H	C[Si](C)(C)c1cc(C(=O)C=Cn2cnnc2)c2c(c1S)N=N[N]2 + hydrogen atom, [H]	433.6
C-C	C[Si](C)(C)c1c[c]c2[nH]nnc2c1S + O=[C]C=Cn1cnnc1	442.0
C-Si	C[Si](C)C + O=C(C=Cn1cnnc1)c1c[c]c(S)c2nn[nH]c12	443.9
C-H	C[Si](C)(C)c1[c]c(C(=O)C=Cn2cnnc2)c2[nH]nnc2c1S + hydrogen atom, [H]	456.8
C-H	C[Si](C)(C)c1cc(C(=O)C=[C]n2cnnc2)c2[nH]nnc2c1S + hydrogen atom, [H]	466.1
C-H	C[Si](C)(C)c1cc(C(=O)[C]=Cn2cnnc2)c2[nH]nnc2c1S + hydrogen atom, [H]	466.4
C-H	C[Si](C)(C)c1cc(C(=O)C=Cn2[c]nnc2)c2[nH]nnc2c1S + hydrogen atom, [H]	494.2

## C[Si](C)(C)c1cc(COC2CCOC2)ccn1

bond	radicals formed	enthalpy of homolysis (kJ/mol)
C-O	[CH2]c1ccnc([Si](C)(C)C)c1 + [O]C1CCOC1	309.4
C-H	C[Si](C)(C)c1cc([CH]OC2CCOC2)ccn1 + hydrogen atom, [H]	346.5
C-O	C[Si](C)(C)c1cc(C[O])ccn1 + [CH]1CCOC1	359.0
C-Si	methyl radical, [CH3] + C[Si](C)c1cc(COC2CCOC2)ccn1	383.6
C-H	C[Si](C)(C)c1cc(COC2[CH]OCC2)ccn1 + hydrogen atom, [H]	386.6
C-H	C[Si](C)(C)c1cc(COC2C[CH]OC2)ccn1 + hydrogen atom, [H]	393.9
C-H	C[Si](C)(C)c1cc(CO[C]2CCOC2)ccn1 + hydrogen atom, [H]	406.5
C-Si	C[Si](C)C + [c]1cc(COC2CCOC2)ccn1	409.1
C-C	C[Si](C)(C)c1c[c]ccn1 + [CH2]OC1CCOC1	410.7
C-H	C[Si](C)(C)c1cc(COC2[CH]COC2)ccn1 + hydrogen atom, [H]	417.7
C-H	[CH2][Si](C)(C)c1cc(COC2CCOC2)ccn1 + hydrogen atom, [H]	424.8
C-H	C[Si](C)(C)c1cc(COC2CCOC2)c[c]n1 + hydrogen atom, [H]	445.9
C-H	C[Si](C)(C)c1[c]c(COC2CCOC2)ccn1 + hydrogen atom, [H]	469.4
C-H	C[Si](C)(C)c1cc(COC2CCOC2)[c]cn1 + hydrogen atom, [H]	469.9

## C[Si](C)(C)c1cc(F)nnn1

bond	radicals formed	enthalpy of homolysis (kJ/mol)
C-Si	methyl radical, [CH3] + C[Si](C)c1cc(F)nnn1	393.7
C-H	[CH2][Si](C)(C)c1cc(F)nnn1 + hydrogen atom, [H]	423.4
C-Si	C[Si](C)C + Fc1c[c]nnn1	424.3
C-H	C[Si](C)(C)c1[c]c(F)nnn1 + hydrogen atom, [H]	467.2
C-F	C[Si](C)(C)c1c[c]nnn1 + fluorine atom, [F]	516.8

## C[Si](C)(C)c1cc(N)c(F)cc1N

bond	radicals formed	enthalpy of homolysis (kJ/mol)
N-H	C[Si](C)(C)c1cc(N)c(F)cc1[NH] + hydrogen atom, [H]	351.5
N-H	C[Si](C)(C)c1cc([NH])c(F)cc1N + hydrogen atom, [H]	360.5
C-Si	methyl radical, [CH3] + C[Si](C)c1cc(N)c(F)cc1N	378.6
C-H	[CH2][Si](C)(C)c1cc(N)c(F)cc1N + hydrogen atom, [H]	418.0
C-N	C[Si](C)(C)c1[c]cc(F)c(N)c1 + amino radical, [NH2]	425.1
C-Si	C[Si](C)C + Nc1[c]cc(N)c(F)c1	437.3
C-N	C[Si](C)(C)c1c[c]c(F)cc1N + amino radical, [NH2]	437.4
C-H	C[Si](C)(C)c1[c]c(N)c(F)cc1N + hydrogen atom, [H]	464.9
C-H	C[Si](C)(C)c1cc(N)c(F)[c]c1N + hydrogen atom, [H]	480.2
C-F	C[Si](C)(C)c1cc(N)[c]cc1N + fluorine atom, [F]	530.5